Heats of reaction (calculated, isolated molecules, 298.15 K, from a machine-learned potential, ±0.02 eV)

reaction                                                                              type                                           ΔH (eV)  Gibbs energy of reaction (eV)
C=C(C)C1=CC1F + [H][H] (hydrogen) → C=C(C)C1CC1F                                      hydrogenation of the C=C bond                  -1.796   -1.394
C=C(C)C1=CC1F + Cl (hydrogen chloride) → C=C(C)C1C(F)C1Cl                             addition of hydrogen chloride to the C=C bond  -0.995   -0.509
C=C(C)C1=CC1F + C (methane) → C=CC1=CC1F + CC (ethane)                                exchange of groups with methane                0.278    0.249
C=C(C)C1=CC1F + O (water) → CC(CO)C1=CC1F                                             addition of water to the C=C bond              -0.254   0.248
C=C(C)C1C=C1C(F)F + [H][H] (hydrogen) → C=C(C)C1CC1C(F)F                              hydrogenation of the C=C bond                  -2.481   -2.063
C=C(C)C1C=C1C(F)F + O (water) → CC(C)(O)C1C=C1C(F)F                                   addition of water to the C=C bond              -0.571   -0.071
C=C(C)C1C=C1C(F)F + ClCl (chlorine) → C=C(C)C1C=C1C(F)(F)Cl + Cl (hydrogen chloride)  chlorination of a saturated carbon             -1.253   -1.211
C=C(C)C1C=C1C(F)F + BrBr (bromine) → CC(Br)(CBr)C1C=C1C(F)F                           addition of bromine to the C=C bond            -1.302   -0.772
C=C(C)C1C=C1CN + ClCl (chlorine) → C=C(CCl)C1C=C1CN + Cl (hydrogen chloride)          chlorination of a saturated carbon             -1.228   -1.199
C=C(C)C1C=C1CN + BrBr (bromine) → C=C(C)C1C(Br)C1(Br)CN                               addition of bromine to the C=C bond            -2.146   -1.600
C=C(C)C1C=C1CN + C (methane) → C=CC (propene) + CC1C=C1CN                             exchange of groups with methane                0.319    0.229
C=C(C)C1C=C1CN + O (water) → CC(C)(O)C1C=C1CN                                         addition of water to the C=C bond              -0.603   -0.052
C=CC1=CC1C=C + C (methane) → C=C (ethylene) + C=CC1C=C1C                              exchange of groups with methane                0.343    0.294
C=CC1=CC1C=C + ClCl (chlorine) → C=CC1=CC1(Cl)C=C + Cl (hydrogen chloride)            chlorination of a saturated carbon             -1.391   -1.375
C=CC1=CC1C=C + Br (hydrogen bromide) → C=CC1CC1(Br)C=C                                addition of hydrogen bromide to the C=C bond   -1.467   -0.975
C=CC1=CC1C=C + [H][H] (hydrogen) → C=CC1=CC1CC                                        hydrogenation of the C=C bond                  -1.213   -0.836
C=CC1=CC1[Si](C)(C)C + BrBr (bromine) → C=CC1(Br)C(Br)C1[Si](C)(C)C                   addition of bromine to the C=C bond            -2.037   -1.515
C=CC1=CC1[Si](C)(C)C + Cl (hydrogen chloride) → C=CC1(Cl)CC1[Si](C)(C)C               addition of hydrogen chloride to the C=C bond  -1.528   -1.028
C=CC1=CC1[Si](C)(C)C + [H][H] (hydrogen) → CCC1=CC1[Si](C)(C)C                        hydrogenation of the C=C bond                  -1.148   -0.797
C=CC1=CC1[Si](C)(C)C + Br (hydrogen bromide) → C=CC1C(Br)C1[Si](C)(C)C                addition of hydrogen bromide to the C=C bond   -1.562   -1.071
C=CC1C=C1 + [H][H] (hydrogen) → C=CC1CC1 (vinylcyclopropane)                          hydrogenation of the C=C bond                  -2.273   -1.880
C=CC1C=C1 + BrBr (bromine) → C=CC1C(Br)C1Br                                           addition of bromine to the C=C bond            -2.074   -1.587
C=CC1C=C1 + Cl (hydrogen chloride) → ClCCC1C=C1                                       addition of hydrogen chloride to the C=C bond  -0.566   -0.117
C=CC1C=C1 + C (methane) → C=C (ethylene) + CC1C=C1                                    exchange of groups with methane                0.308    0.267
C=CC1C=C1C#N + O (water) → N#CC1=CC1CCO                                               addition of water to the C=C bond              -0.300   0.173
C=CC1C=C1C#N + ClCl (chlorine) → C=CC1(Cl)C=C1C#N + Cl (hydrogen chloride)            chlorination of a saturated carbon             -1.290   -1.274
C=CC1C=C1C#N + C (methane) → C#N (hydrogen cyanide) + C=CC1C=C1C                      exchange of groups with methane                0.208    0.182
C=CC1C=C1C#N + Cl (hydrogen chloride) → C=CC1C(Cl)C1C#N                               addition of hydrogen chloride to the C=C bond  -1.536   -1.057
C=CC1C=C1N(C)C + O (water) → C=CC1C(O)C1N(C)C                                         addition of water to the C=C bond              -1.130   -0.594
C=CC1C=C1N(C)C + BrBr (bromine) → CN(C)C1=CC1C(Br)CBr                                 addition of bromine to the C=C bond            -1.300   -0.799
C=CC1C=C1N(C)C + ClCl (chlorine) → C=CC1C=C1N(C)CCl + Cl (hydrogen chloride)          chlorination of a saturated carbon             -1.416   -1.383
C=CC1C=C1N(C)C + [H][H] (hydrogen) → CCC1C=C1N(C)C                                    hydrogenation of the C=C bond                  -1.211   -0.843